**Proton affinities, computed (gas phase, 298.15 K, from a machine-learned potential, ±2 kJ/mol)**

C=Cc1cnc(CC)cn1:

| ion formed | atom | proton affinity (kJ/mol) |
| --- | --- | --- |
| C=Cc1c[nH+]c(CC)cn1 | N | 915 |
| C=Cc1cnc(CC)c[nH+]1 | N | 912 |

N#Cc1nccc(C(=O)OC2CC(F)CC(B(O)O)C2)n1:

| ion formed | atom | proton affinity (kJ/mol) |
| --- | --- | --- |
| N#Cc1nccc(C(=O)OC2CC(F)CC(B(O)O)C2)[nH+]1 | N | 853 |
| N#Cc1nccc(C(=[OH+])OC2CC(F)CC(B(O)O)C2)n1 | O | 841 |
| N#Cc1nc(C(=O)OC2CC(F)CC(B(O)O)C2)cc[nH+]1 | N | 836 |
| [NH+]#Cc1nccc(C(=O)OC2CC(F)CC(B(O)O)C2)n1 | N | 784 |
| N#Cc1nccc(C(=O)OC2CC(F)CC(B(O)[OH2+])C2)n1 | O | 782 |
| N#Cc1nccc(C(=O)[OH+]C2CC(F)CC(B(O)O)C2)n1 | O | 776 |

C=CCCN=C=O:

| ion formed | atom | proton affinity (kJ/mol) |
| --- | --- | --- |
| C=CCC[NH+]=C=O | N | 799 |
| C=CCCN=C=[OH+] | O | 741 |

CC(C)(C)c1cc(C#N)nc(C(F)(F)F)n1:

| ion formed | atom | proton affinity (kJ/mol) |
| --- | --- | --- |
| CC(C)(C)c1cc(C#N)nc(C(F)(F)F)[nH+]1 | N | 848 |
| CC(C)(C)c1cc(C#N)[nH+]c(C(F)(F)F)n1 | N | 836 |
| CC(C)(C)c1cc(C#[NH+])nc(C(F)(F)F)n1 | N | 761 |